# Computed reaction energies (gas phase, 298.15 K, machine-learned potential, ±0.03 eV)

reaction,type,reaction enthalpy (eV),Gibbs energy of reaction (eV),log10 K
Fc1cc(Cl)cc(S)n1 + Cl (hydrogen chloride) → Fc1cccc(S)n1 + ClCl (chlorine),reverse of the chlorination of the aromatic ring,1.227,1.207,-20.4
O=[N+]([O-])c1ccc(S)nc1F + O (water) → Fc1cccc(S)n1 + O[N+](=O)[O-] (nitric acid),reverse of the nitration of the aromatic ring with nitric acid,0.956,0.898,-15.2
O=[N+]([O-])c1ccc(F)nc1S + O (water) → Fc1cccc(S)n1 + O[N+](=O)[O-] (nitric acid),reverse of the nitration of the aromatic ring with nitric acid,1.139,1.059,-17.9
Fc1ccc(Cl)c(S)n1 + Cl (hydrogen chloride) → Fc1cccc(S)n1 + ClCl (chlorine),reverse of the chlorination of the aromatic ring,1.193,1.162,-19.6
N#Cc1nc(N)ccc1[N+](=O)[O-] + O (water) → N#Cc1cccc(N)n1 + O[N+](=O)[O-] (nitric acid),reverse of the nitration of the aromatic ring with nitric acid,1.022,0.970,-16.4
N#Cc1ccc([N+](=O)[O-])c(N)n1 + O (water) → N#Cc1cccc(N)n1 + O[N+](=O)[O-] (nitric acid),reverse of the nitration of the aromatic ring with nitric acid,1.258,1.201,-20.3
N#Cc1cc(Cl)cc(N)n1 + Cl (hydrogen chloride) → N#Cc1cccc(N)n1 + ClCl (chlorine),reverse of the chlorination of the aromatic ring,1.233,1.215,-20.5
NC(=O)c1cccc(N)n1 → N#Cc1cccc(N)n1 + O (water),reverse of the addition of water to the C≡N bond,1.013,0.525,-8.9
N#Cc1ccc(Cl)c(N)n1 + Cl (hydrogen chloride) → N#Cc1cccc(N)n1 + ClCl (chlorine),reverse of the chlorination of the aromatic ring,1.262,1.240,-21.0